Geometry, computed (gas phase, Å, at the energy minimum):

18
C7H8ClNO
H -1.5621 0.4923 -1.6693
H 0.0125 2.6314 2.3294
C -0.5870 -1.4014 -1.9540
C 0.2762 1.7721 1.7309
C -1.2116 -0.3437 -1.0598
C 1.4916 1.1195 1.8841
O -0.2709 -2.5877 -1.2559
H 0.4164 -2.3298 -0.6315
H 0.3003 -0.9907 -2.4446
H -2.0961 -0.7587 -0.5702
N 0.8970 -0.4356 0.1621
C -0.6078 1.2927 0.7803
Cl -2.1332 2.0772 0.5713
H -1.3008 -1.6770 -2.7280
H 2.2153 1.4543 2.6117
C -0.2759 0.1843 -0.0081
C 1.7525 0.0216 1.0806
H 2.6836 -0.5209 1.1712

Structure: OCCc1ncccc1Cl

29
C13H13NO2
H -1.4299 -3.7319 -0.1322
N 0.2543 -2.6214 -0.6371
C -0.4806 3.8409 0.8248
H -2.3458 -0.9813 -0.5726
C 1.1709 2.3883 1.7878
C 0.9756 1.4666 0.7608
C 0.0430 1.7501 -0.2288
H -1.4537 -0.2543 0.7481
C 0.3666 -0.3353 -1.2768
H 2.9670 -2.0625 -2.5463
C -1.5454 -1.1631 0.1487
H 0.6086 4.2817 2.6262
O -2.2498 -3.4941 0.3162
H -1.0491 4.7597 0.8444
H 1.5431 0.5479 0.7360
H -2.8243 -2.0620 1.6112
H -1.4087 3.1202 -0.9862
C -1.9328 -2.3272 1.0461
C -0.2626 -1.3889 -0.6051
C 1.3863 -2.8332 -1.3168
C 1.5333 -0.5516 -1.9845
C 2.0600 -1.8377 -2.0055
C -0.6892 2.9334 -0.2023
O -0.2196 0.9110 -1.2883
H 2.0041 0.2718 -2.5025
H 1.7583 -3.8488 -1.3102
H 1.8974 2.1711 2.5579
H -1.1276 -2.5229 1.7609
C 0.4507 3.5736 1.8262

Structure: OCCc1ncccc1Oc1ccccc1

15
C6H7NO
C -0.6104 -0.4395 -1.6448
H 1.8618 0.0445 1.1965
C 1.6300 -0.5983 -0.8449
C -0.7225 0.7512 1.8033
C 1.1839 -0.1032 0.3672
H 1.0163 -1.1555 -2.8402
O -2.1046 0.9725 1.7336
H -0.2061 1.6867 2.0389
H -1.3569 -0.5603 -2.4180
N -1.0499 0.0414 -0.4752
C 0.7128 -0.7716 -1.8782
C -0.1693 0.2051 0.5084
H -0.4996 0.0450 2.6084
H 2.6721 -0.8459 -0.9872
H -2.3578 0.7279 0.8320

Structure: OCc1ccccn1 (2-hydroxymethylpyridine)

15
C6H6BrNO
H 0.2708 -2.2676 0.9929
H 1.0339 2.9211 -1.4897
C -0.7654 0.9052 0.2677
C -0.5308 -1.5323 0.9834
H 2.4791 0.8972 -1.6513
H -0.7803 -1.2873 2.0184
C 1.5556 0.8693 -1.0929
C 1.1402 -0.2870 -0.4434
C -0.0516 -0.2970 0.2712
H -2.3880 -1.5803 0.4384
O -1.6241 -2.1544 0.3331
Br -2.4265 0.9899 1.1982
H 1.7372 -1.1882 -0.4859
C 0.7536 1.9953 -1.0070
N -0.4035 2.0161 -0.3330

Structure: OCc1cccnc1Br

19
C7H9NO2
H -3.4333 -0.4570 0.3872
H 1.3635 -1.9685 -0.6474
O 0.1572 -3.1204 0.5423
O 1.8212 2.2291 -0.5826
C 0.2092 0.5463 -0.1176
H 1.4970 -1.6647 1.0822
C -0.2049 -0.7629 0.1594
N -1.4789 -1.0991 0.3338
C -2.4094 -0.1422 0.2392
C -0.7642 1.5277 -0.2127
H -2.8828 1.9184 -0.0997
H 2.7552 2.4098 -0.6932
C 0.7860 -1.8970 0.2810
H -0.7874 -2.9122 0.5977
H -0.4750 2.5453 -0.4266
H 2.2129 0.5771 0.6082
C 1.6675 0.8508 -0.3011
C -2.0995 1.1784 -0.0313
H 2.0659 0.2409 -1.1187

Structure: OCc1cccnc1CO

22
C10H9NOS
H 2.3805 -0.7595 -1.0440
H -0.7770 -3.1753 -2.6378
N -1.3366 -1.7069 -1.3119
C -0.9568 -0.7080 -0.5169
C -0.4143 -2.3723 -2.0107
H -0.3541 0.5277 2.3040
S 2.0309 1.8745 -0.0248
H -1.9375 1.0631 0.1803
C 1.9834 2.7438 1.4456
C 1.0647 2.2203 2.3099
H -2.0901 -0.3251 1.2528
C 0.3897 -0.3265 -0.3741
C 1.3349 -1.0254 -1.1241
C 0.9342 -2.0615 -1.9547
C 0.8084 0.7755 0.5006
H -3.1759 -1.1011 -0.9283
H 2.6261 3.5952 1.5920
O -3.3345 -0.3188 -0.3808
H 0.8781 2.6193 3.2943
C -2.0951 -0.0165 0.2011
H 1.6508 -2.6177 -2.5400
C 0.3899 1.0954 1.7676

Structure: OCc1ncccc1-c1cccs1